Calculated deprotonation enthalpies (isolated molecules, 298.15 K, from a machine-learned potential, ±2 kJ/mol):

**COOC1CC(O)CO1**

ion formed,atom,deprotonation enthalpy (kJ/mol)
COOC1CC([O-])CO1,O,1534

**CS(=O)(=O)C1CCOC1**

ion formed,atom,deprotonation enthalpy (kJ/mol)
[CH2-]S(=O)(=O)C1CCOC1,C,1518
CS(=O)(=O)[C-]1CCOC1,C,1523

**CSC1CC(C#N)CO1**

ion formed,atom,deprotonation enthalpy (kJ/mol)
CSC1C[C-](C#N)CO1,C,1523